Distorted molecules: calculated forces (eV/Å, ±0.009) and positions (Å); atoms in the order of the SMILES, hydrogens last

## CN(C)c1cccc(/C=C\Cl)c1

Energy above the relaxed shape: 11.916 eV

| atom | Fx (eV/Å) | Fy (eV/Å) | Fz (eV/Å) | x (Å) | y (Å) | z (Å) |
| --- | --- | --- | --- | --- | --- | --- |
| C1 | -1.811 | -10.672 | -10.105 | -0.157 | -2.977 | -0.340 |
| N2 | 6.311 | 15.562 | 0.742 | 0.491 | -1.987 | -0.594 |
| C3 | 1.937 | -1.472 | -8.316 | 1.793 | -1.777 | 0.096 |
| C4 | 7.366 | -3.616 | -1.673 | -0.253 | -0.666 | -0.172 |
| C5 | -7.919 | -0.605 | -1.584 | -1.504 | -0.651 | -0.510 |
| C6 | -0.069 | 1.143 | 1.833 | -2.330 | 0.469 | -0.588 |
| C7 | 3.478 | 3.134 | -0.110 | -1.864 | 1.676 | -0.125 |
| C8 | 0.235 | -1.273 | 2.078 | -0.370 | 1.693 | 0.105 |
| C9 | 1.312 | 2.900 | -3.062 | 0.157 | 2.941 | 0.691 |
| C10 | -5.398 | 3.595 | 1.217 | 1.489 | 3.402 | 0.892 |
| Cl11 | 2.916 | -2.050 | 0.571 | 2.750 | 2.497 | 1.298 |
| C12 | -31.033 | -1.408 | -4.679 | 0.630 | 0.336 | 0.132 |
| H13 | 0.697 | 0.082 | -0.595 | 0.456 | -3.899 | -0.495 |
| H14 | -5.294 | -3.159 | 12.686 | -0.458 | -3.320 | 0.409 |
| H15 | -0.225 | 0.808 | 0.161 | -0.889 | -3.310 | -1.113 |
| H16 | -0.340 | 1.198 | 5.467 | 1.881 | -1.686 | 1.060 |
| H17 | 0.934 | -1.026 | 0.013 | 2.242 | -2.716 | -0.129 |
| H18 | -2.110 | -1.334 | 1.654 | 2.532 | -1.048 | -0.528 |
| H19 | 2.040 | 0.727 | 0.208 | -2.184 | -1.548 | -0.718 |
| H20 | -0.721 | -1.030 | -0.814 | -3.392 | 0.491 | -0.634 |
| H21 | 2.033 | -3.652 | -0.130 | -2.511 | 2.788 | -0.071 |
| H22 | 0.842 | -1.867 | 1.320 | -0.464 | 3.880 | 0.331 |
| H23 | -0.025 | -2.867 | -1.288 | 1.557 | 4.555 | 1.268 |
| H24 | 24.846 | 6.877 | 4.409 | 1.362 | 0.587 | 0.263 |

Bond to hydrogen, length, relaxed length, force on H away from its neighbour:
C1–H13 1.118 1.087 0.397
C1–H14 0.877 1.096 13.886
C1–H15 1.115 1.088 -0.205
C3–H16 0.972 1.097 5.502
C3–H17 1.065 1.087 1.296
C3–H18 1.211 1.089 -2.942
C5–H19 1.145 1.078 -1.819
C6–H20 1.063 1.081 0.734
C7–H21 1.288 1.082 -4.181
C9–H22 1.182 1.086 -2.328
C10–H23 1.215 1.077 -3.122
C12–H24 0.785 1.074 26.108

## CC(=O)OCC(O)(O)c1ccc(C#N)cc1

Energy above the relaxed shape: 8.592 eV

| atom | Fx (eV/Å) | Fy (eV/Å) | Fz (eV/Å) | x (Å) | y (Å) | z (Å) |
| --- | --- | --- | --- | --- | --- | --- |
| C1 | 4.350 | 4.419 | 6.263 | 1.412 | -1.767 | -3.144 |
| C2 | -5.673 | -4.363 | -7.741 | 0.548 | -0.523 | -2.959 |
| O3 | 5.980 | 0.298 | 5.790 | -0.561 | -0.391 | -3.881 |
| O4 | -1.744 | 3.994 | 3.895 | 0.958 | 0.139 | -1.996 |
| C5 | 6.587 | 5.292 | -4.009 | -0.001 | 1.205 | -1.534 |
| C6 | -9.385 | -4.004 | 4.767 | -0.976 | 0.905 | -0.646 |
| O7 | 1.145 | 2.238 | -1.312 | -1.892 | -0.273 | -1.151 |
| O8 | 3.281 | 0.181 | -2.457 | -1.862 | 2.062 | -0.433 |
| C9 | 0.943 | 0.166 | 0.098 | -0.688 | 0.403 | 0.750 |
| C10 | -2.752 | 8.623 | -8.165 | -0.241 | 1.204 | 1.734 |
| C11 | 3.750 | 0.284 | 8.069 | 0.233 | 1.016 | 2.867 |
| C12 | 2.239 | -9.256 | 5.603 | 0.281 | -0.254 | 3.132 |
| C13 | 2.578 | -2.327 | 5.730 | 0.903 | -0.728 | 4.519 |
| N14 | -3.631 | 3.337 | -8.200 | 1.392 | -1.175 | 5.625 |
| C15 | 1.406 | 1.225 | 3.774 | -0.104 | -1.387 | 2.317 |
| C16 | -1.095 | -8.715 | -5.024 | -0.644 | -0.849 | 1.192 |
| H17 | -1.442 | 0.858 | -3.075 | 1.731 | -2.270 | -2.065 |
| H18 | -0.932 | -0.624 | 0.283 | 2.409 | -1.313 | -3.462 |
| H19 | -2.251 | -3.990 | -4.350 | 1.064 | -2.213 | -3.918 |
| H20 | 0.553 | -0.818 | 0.817 | -0.446 | 1.714 | -2.438 |
| H21 | -1.631 | -2.298 | -1.406 | 0.717 | 2.067 | -1.009 |
| H22 | 0.883 | -0.058 | 1.948 | -2.125 | -0.129 | -2.131 |
| H23 | -1.061 | -1.077 | 0.903 | -2.609 | 1.834 | 0.074 |
| H24 | 0.094 | 0.462 | -0.217 | -0.289 | 2.249 | 1.446 |
| H25 | -1.117 | 0.670 | -1.557 | 0.756 | 1.580 | 3.683 |
| H26 | -1.137 | 3.312 | -1.760 | 0.144 | -2.522 | 2.745 |
| H27 | 0.061 | 2.172 | 1.330 | -0.881 | -1.731 | 0.421 |

Bond to hydrogen, length, relaxed length, force on H away from its neighbour:
C1–H17 1.232 1.087 -3.415
C1–H18 1.141 1.088 -1.142
C1–H19 0.959 1.084 6.185
C5–H20 1.129 1.089 -1.241
C5–H21 1.239 1.085 -3.141
O7–H22 1.018 0.965 -2.086
O8–H23 0.931 0.961 1.607
C10–H24 1.085 1.080 0.498
C11–H25 1.121 1.081 -1.317
C15–H26 1.238 1.081 -3.872
C16–H27 1.195 1.079 -2.473

## O=C(O)CC(=O)/N=C\O

Energy above the relaxed shape: 1.250 eV

| atom | Fx (eV/Å) | Fy (eV/Å) | Fz (eV/Å) | x (Å) | y (Å) | z (Å) |
| --- | --- | --- | --- | --- | --- | --- |
| O1 | 0.299 | -3.339 | -1.694 | -0.418 | 2.267 | 2.385 |
| C2 | 0.894 | 7.947 | 1.328 | -0.210 | 1.170 | 1.779 |
| O3 | -0.334 | -4.411 | -0.566 | -0.576 | 0.068 | 2.243 |
| C4 | -2.966 | -2.561 | -0.826 | 0.654 | 1.294 | 0.525 |
| C5 | 0.153 | 1.164 | -5.708 | 0.190 | 0.301 | -0.552 |
| O6 | 0.341 | -1.669 | 5.307 | 0.051 | 0.722 | -1.818 |
| N7 | 0.672 | 2.606 | 3.320 | 0.065 | -1.065 | -0.221 |
| C8 | -0.944 | 1.023 | -5.006 | -0.264 | -1.947 | -1.039 |
| O9 | 0.148 | -0.549 | 1.162 | -0.482 | -1.702 | -2.352 |
| H10 | -0.611 | 0.369 | 1.192 | -0.294 | -0.619 | 1.543 |
| H11 | 1.825 | 0.013 | 0.437 | 1.601 | 0.930 | 0.775 |
| H12 | 0.400 | 0.754 | -0.211 | 0.554 | 2.277 | 0.144 |
| H13 | 0.037 | -1.463 | 1.138 | -0.452 | -2.962 | -0.890 |
| H14 | 0.087 | 0.119 | 0.128 | -0.343 | -0.730 | -2.491 |

Bond to hydrogen, length, relaxed length, force on H away from its neighbour:
O3–H10 1.021 0.978 -1.235
C4–H11 1.045 1.094 1.754
C4–H12 1.059 1.084 0.738
C8–H13 1.043 1.083 1.580
O9–H14 0.992 0.996 0.111

## O=C(C[C@H]1CO1)[C@H](O)c1ccc([N+](=O)[O-])cc1

Energy above the relaxed shape: 0.169 eV

| atom | Fx (eV/Å) | Fy (eV/Å) | Fz (eV/Å) | x (Å) | y (Å) | z (Å) |
| --- | --- | --- | --- | --- | --- | --- |
| O1 | -0.028 | 0.007 | 0.016 | -2.187 | 0.938 | 2.280 |
| C2 | 0.021 | -0.013 | -0.033 | -1.155 | 0.829 | 1.655 |
| C3 | 0.017 | -0.015 | -0.012 | 0.082 | 0.204 | 2.251 |
| C4 | -0.016 | 0.002 | 0.025 | 1.072 | 1.269 | 2.647 |
| C5 | -0.008 | 0.003 | 0.008 | 2.510 | 1.045 | 2.527 |
| O6 | 0.008 | 0.009 | -0.022 | 1.813 | 1.859 | 1.576 |
| C7 | -0.007 | -0.001 | 0.031 | -1.088 | 1.394 | 0.232 |
| O8 | 0.004 | 0.024 | 0.007 | -2.317 | 1.979 | -0.089 |
| C9 | -0.104 | 0.032 | 0.041 | -0.721 | 0.303 | -0.751 |
| C10 | 0.022 | -0.006 | -0.011 | 0.604 | 0.128 | -1.145 |
| C11 | 0.018 | 0.005 | 0.001 | 0.949 | -0.891 | -2.023 |
| C12 | 0.005 | -0.003 | 0.000 | -0.055 | -1.722 | -2.494 |
| N13 | 0.009 | 0.000 | -0.005 | 0.298 | -2.802 | -3.424 |
| O14 | -0.014 | -0.002 | 0.001 | -0.603 | -3.526 | -3.821 |
| O15 | 0.009 | 0.004 | 0.007 | 1.473 | -2.914 | -3.742 |
| C16 | -0.118 | -0.003 | 0.007 | -1.382 | -1.567 | -2.125 |
| C17 | -2.499 | 0.356 | 0.681 | -1.711 | -0.543 | -1.247 |
| H18 | 0.002 | 0.003 | 0.006 | -0.223 | -0.363 | 3.130 |
| H19 | -0.011 | 0.007 | 0.014 | 0.552 | -0.464 | 1.530 |
| H20 | 0.001 | -0.003 | -0.011 | 0.726 | 1.985 | 3.385 |
| H21 | 0.007 | -0.010 | -0.003 | 2.858 | 0.095 | 2.141 |
| H22 | 0.001 | 0.000 | -0.004 | 3.191 | 1.582 | 3.172 |
| H23 | 0.004 | 0.012 | -0.002 | -0.288 | 2.142 | 0.228 |
| H24 | 0.002 | -0.002 | -0.002 | -2.861 | 1.902 | 0.708 |
| H25 | -0.025 | -0.013 | -0.004 | 1.367 | 0.795 | -0.762 |
| H26 | -0.015 | 0.004 | 0.002 | 1.966 | -1.043 | -2.349 |
| H27 | 0.015 | 0.001 | 0.004 | -2.130 | -2.233 | -2.525 |
| H28 | 2.698 | -0.399 | -0.743 | -2.843 | -0.368 | -0.930 |

Bond to hydrogen, length, relaxed length, force on H away from its neighbour:
C3–H18 1.090 1.090 0.003
C3–H19 1.089 1.089 -0.018
C4–H20 1.085 1.085 -0.010
C5–H21 1.083 1.083 0.012
C5–H22 1.081 1.081 -0.002
C7–H23 1.095 1.095 0.011
O8–H24 0.968 0.968 -0.003
C10–H25 1.083 1.083 -0.027
C11–H26 1.079 1.079 -0.015
C16–H27 1.078 1.078 -0.013
C17–H28 1.189 1.080 -2.827

## C/C(=C/C(F)(F)F)CCl

Energy above the relaxed shape: 1.390 eV

| atom | Fx (eV/Å) | Fy (eV/Å) | Fz (eV/Å) | x (Å) | y (Å) | z (Å) |
| --- | --- | --- | --- | --- | --- | --- |
| C1 | 3.683 | 0.464 | 1.093 | -0.908 | -0.464 | 1.736 |
| C2 | -2.764 | -0.171 | -3.322 | -0.091 | -0.194 | 0.507 |
| C3 | 1.886 | 1.628 | -0.428 | 0.011 | 1.038 | -0.023 |
| C4 | -6.947 | 3.760 | 0.959 | 0.701 | 1.387 | -1.405 |
| F5 | 4.424 | -2.092 | -0.945 | 1.799 | 0.920 | -1.652 |
| F6 | 0.555 | -1.544 | 1.046 | 0.749 | 2.795 | -1.564 |
| F7 | 0.760 | -0.865 | 0.474 | -0.199 | 1.112 | -2.421 |
| C8 | 3.464 | 2.416 | 0.371 | 0.081 | -1.386 | -0.461 |
| Cl9 | 0.475 | -0.750 | -0.104 | 1.376 | -2.314 | 0.353 |
| H10 | -1.158 | -0.070 | -0.644 | -1.792 | -1.035 | 1.652 |
| H11 | -0.833 | 0.852 | 0.357 | -0.204 | -1.161 | 2.276 |
| H12 | -0.465 | -1.045 | 0.220 | -0.974 | 0.529 | 2.230 |
| H13 | -0.115 | -1.067 | -0.309 | -0.170 | 1.989 | 0.530 |
| H14 | -2.365 | -1.460 | -0.082 | -0.725 | -2.007 | -0.502 |
| H15 | -0.601 | -0.056 | 1.314 | 0.464 | -1.153 | -1.497 |

Bond to hydrogen, length, relaxed length, force on H away from its neighbour:
C1–H10 1.056 1.090 1.059
C1–H11 1.128 1.090 -0.875
C1–H12 1.111 1.087 -0.809
C3–H13 1.115 1.081 -1.045
C8–H14 1.018 1.088 2.766
C8–H15 1.129 1.081 -1.421

## N#CCCSC(=O)Cc1ccc(C#N)cc1

Energy above the relaxed shape: 0.506 eV

| atom | Fx (eV/Å) | Fy (eV/Å) | Fz (eV/Å) | x (Å) | y (Å) | z (Å) |
| --- | --- | --- | --- | --- | --- | --- |
| N1 | -0.515 | 4.130 | 1.618 | 3.548 | -1.986 | -0.291 |
| C2 | 0.750 | -5.426 | -2.108 | 3.409 | -0.872 | 0.138 |
| C3 | 0.063 | 1.535 | 1.683 | 3.241 | 0.461 | 0.595 |
| C4 | 0.218 | -0.796 | -1.758 | 3.173 | 1.475 | -0.513 |
| S5 | 0.132 | 0.269 | 0.469 | 1.787 | 1.173 | -1.658 |
| C6 | 0.199 | 0.208 | 0.916 | 0.490 | 1.799 | -0.633 |
| O7 | -0.049 | -0.489 | -1.295 | 0.654 | 2.306 | 0.471 |
| C8 | -0.815 | -0.136 | 1.182 | -0.872 | 1.530 | -1.219 |
| C9 | -0.929 | 1.341 | 0.885 | -1.457 | 0.305 | -0.509 |
| C10 | 0.695 | 2.150 | -0.672 | -2.240 | 0.464 | 0.656 |
| C11 | -0.179 | -0.003 | 0.459 | -2.779 | -0.607 | 1.311 |
| C12 | 0.936 | -1.767 | -0.622 | -2.556 | -1.864 | 0.807 |
| C13 | -0.767 | -1.758 | 0.449 | -3.081 | -3.001 | 1.538 |
| N14 | 0.929 | 1.982 | -0.959 | -3.528 | -3.958 | 2.066 |
| C15 | -2.349 | 1.121 | 2.869 | -1.738 | -2.071 | -0.363 |
| C16 | 1.095 | -0.156 | -1.296 | -1.270 | -0.965 | -0.986 |
| H17 | -0.734 | -0.412 | -0.414 | 4.095 | 0.754 | 1.261 |
| H18 | 0.436 | -0.073 | -0.077 | 2.310 | 0.534 | 1.184 |
| H19 | -0.100 | 0.056 | 0.311 | 4.049 | 1.411 | -1.173 |
| H20 | -0.113 | 0.886 | 0.498 | 3.075 | 2.465 | -0.155 |
| H21 | 0.159 | -0.316 | -0.111 | -1.494 | 2.413 | -1.014 |
| H22 | 0.234 | 0.015 | -0.707 | -0.851 | 1.334 | -2.269 |
| H23 | 0.181 | -0.935 | -0.248 | -2.413 | 1.497 | 1.030 |
| H24 | -0.134 | 0.050 | -0.072 | -3.328 | -0.486 | 2.232 |
| H25 | 0.349 | -1.686 | -0.672 | -1.590 | -3.031 | -0.712 |
| H26 | 0.307 | 0.209 | -0.326 | -0.708 | -1.138 | -1.885 |

Bond to hydrogen, length, relaxed length, force on H away from its neighbour:
C3–H17 1.122 1.091 -0.912
C3–H18 1.104 1.089 -0.414
C4–H19 1.099 1.088 -0.270
C4–H20 1.057 1.087 1.009
C8–H21 1.099 1.090 -0.364
C8–H22 1.068 1.089 0.697
C10–H23 1.112 1.080 -0.980
C11–H24 1.079 1.080 0.012
C15–H25 1.032 1.080 1.845
C16–H26 1.074 1.081 0.400

## Nc1ccc(-c2ccc(C(=O)O)s2)cc1

Energy above the relaxed shape: 5.207 eV

| atom | Fx (eV/Å) | Fy (eV/Å) | Fz (eV/Å) | x (Å) | y (Å) | z (Å) |
| --- | --- | --- | --- | --- | --- | --- |
| N1 | -1.464 | 3.362 | -2.010 | 1.067 | 3.723 | -2.846 |
| C2 | 1.870 | 2.701 | -6.938 | 0.685 | 2.676 | -1.964 |
| C3 | -1.080 | 1.182 | 9.362 | 0.528 | 2.901 | -0.720 |
| C4 | -1.459 | 2.182 | -0.405 | 0.328 | 1.792 | 0.182 |
| C5 | 2.649 | 0.515 | -2.695 | 0.019 | 0.527 | -0.298 |
| C6 | 3.784 | -1.041 | -7.627 | -0.184 | -0.543 | 0.608 |
| C7 | -6.129 | 2.578 | 9.747 | -0.824 | -0.512 | 1.655 |
| C8 | 0.398 | -4.060 | 2.339 | -1.008 | -1.726 | 2.313 |
| C9 | -0.793 | 5.476 | -2.411 | -0.321 | -2.790 | 1.693 |
| C10 | -0.635 | 1.051 | 2.495 | -0.351 | -4.170 | 1.865 |
| O11 | 3.561 | -4.729 | -5.950 | 0.132 | -4.962 | 1.205 |
| O12 | -3.108 | -1.096 | 5.651 | -0.878 | -4.536 | 2.966 |
| S13 | -0.176 | -1.641 | 1.788 | 0.352 | -2.093 | 0.129 |
| C14 | 2.889 | 15.084 | 4.890 | 0.316 | 0.244 | -1.686 |
| C15 | -2.118 | -8.282 | 0.791 | 0.708 | 1.470 | -2.533 |
| H16 | 0.874 | -3.802 | -1.119 | 0.749 | 4.779 | -2.538 |
| H17 | 0.524 | 0.727 | 3.329 | 0.821 | 3.528 | -3.913 |
| H18 | 0.162 | -2.199 | -1.478 | 0.537 | 3.962 | -0.205 |
| H19 | 0.494 | -0.330 | -0.599 | 0.106 | 2.046 | 1.235 |
| H20 | 0.725 | -1.409 | -1.061 | -1.275 | 0.430 | 2.133 |
| H21 | 0.837 | 1.249 | -2.081 | -1.530 | -2.026 | 3.318 |
| H22 | 0.461 | 1.751 | -1.431 | -0.885 | -5.502 | 3.230 |
| H23 | -2.571 | -10.466 | -5.362 | 0.094 | -0.519 | -2.083 |
| H24 | 0.303 | 1.200 | 0.774 | 0.764 | 1.150 | -3.597 |

Bond to hydrogen, length, relaxed length, force on H away from its neighbour:
N1–H16 1.145 1.007 -4.050
N1–H17 1.112 1.007 -3.437
C3–H18 1.179 1.083 -2.622
C4–H19 1.106 1.081 -0.745
C7–H20 1.149 1.079 -1.882
C8–H21 1.172 1.079 -2.478
O12–H22 1.001 0.966 -2.069
C14–H23 0.888 1.082 12.029
C15–H24 1.112 1.081 -1.070